Enthalpies of homolysis, calculated (isolated molecules, 298.15 K, from a machine-learned potential, ±2 kJ/mol)

[SiH3]Cc1ccco1:

bond,radicals formed,enthalpy of homolysis (kJ/mol)
C-Si,[SiH3] + [CH2]c1ccco1,299
C-C,[CH2][SiH3] + [c]1ccco1,460
Si-H,[SiH2]Cc1ccco1 + [H],386
C-H,[SiH3][CH]c1ccco1 + [H],348
C-H,[SiH3]Cc1[c]cco1 + [H],502
C-H,[SiH3]Cc1c[c]co1 + [H],501
C-H,[SiH3]Cc1cc[c]o1 + [H],501

[SiH3]Cc1cccs1:

bond,radicals formed,enthalpy of homolysis (kJ/mol)
C-Si,[SiH3] + [CH2]c1cccs1,300
C-C,[CH2][SiH3] + [c]1cccs1,442
Si-H,[SiH2]Cc1cccs1 + [H],386
C-H,[SiH3][CH]c1cccs1 + [H],353
C-H,[SiH3]Cc1[c]ccs1 + [H],483
C-H,[SiH3]Cc1c[c]cs1 + [H],482
C-H,[SiH3]Cc1cc[c]s1 + [H],493

c1ccc([SiH2]CC2CC2)cc1:

bond,radicals formed,enthalpy of homolysis (kJ/mol)
C-Si,[c]1ccccc1 + [SiH2]CC1CC1,419
C-Si,[SiH2]c1ccccc1 + [CH2]C1CC1,348
C-C,[CH2][SiH2]c1ccccc1 + [CH]1CC1,404
C-H,[c]1ccc([SiH2]CC2CC2)cc1 + [H],470
C-H,[c]1cccc([SiH2]CC2CC2)c1 + [H],470
C-H,[c]1ccccc1[SiH2]CC1CC1 + [H],465
Si-H,c1ccc([SiH]CC2CC2)cc1 + [H],383
C-H,[CH]([SiH2]c1ccccc1)C1CC1 + [H],396
C-H,c1ccc([SiH2]C[C]2CC2)cc1 + [H],437
C-H,[CH]1CC1C[SiH2]c1ccccc1 + [H],454

c1csc(C[SiH2]C2CO2)c1:

bond,radicals formed,enthalpy of homolysis (kJ/mol)
C-C,[c]1cccs1 + [CH2][SiH2]C1CO1,447
C-Si,[CH2]c1cccs1 + [SiH2]C1CO1,313
C-Si,[SiH2]Cc1cccs1 + [CH]1CO1,379
C-H,[c]1csc(C[SiH2]C2CO2)c1 + [H],482
C-H,[c]1ccc(C[SiH2]C2CO2)s1 + [H],493
C-H,[CH]([SiH2]C1CO1)c1cccs1 + [H],354
Si-H,c1csc(C[SiH]C2CO2)c1 + [H],390
C-H,c1csc(C[SiH2][C]2CO2)c1 + [H],402
C-H,[CH]1OC1[SiH2]Cc1cccs1 + [H],435
C-H,[c]1ccsc1C[SiH2]C1CO1 + [H],485

C#CCc1c[nH]c2ccccc12:

bond,radicals formed,enthalpy of homolysis (kJ/mol)
C-C,[C]#C + [CH2]c1c[nH]c2ccccc12,466
C-C,C#C[CH2] + [c]1c[nH]c2ccccc12,410
C-H,[C]#CCc1c[nH]c2ccccc12 + [H],557
C-H,C#C[CH]c1c[nH]c2ccccc12 + [H],327
C-H,C#CCc1[c][nH]c2ccccc12 + [H],499
N-H,C#CCC1=C[N]c2ccccc21 + [H],381
C-H,C#CCc1c[nH]c2[c]cccc12 + [H],474
C-H,C#CCc1c[nH]c2c[c]ccc12 + [H],472
C-H,C#CCc1c[nH]c2cc[c]cc12 + [H],473
C-H,C#CCc1c[nH]c2ccc[c]c12 + [H],475

C#Cc1c[nH]c2ccccc12:

bond,radicals formed,enthalpy of homolysis (kJ/mol)
C-C,[C]#C + [c]1c[nH]c2ccccc12,620
C-H,[C]#Cc1c[nH]c2ccccc12 + [H],521
C-H,C#Cc1[c][nH]c2ccccc12 + [H],502
N-H,C#CC1=C[N]c2ccccc21 + [H],371
C-H,C#Cc1c[nH]c2[c]cccc12 + [H],475
C-H,C#Cc1c[nH]c2c[c]ccc12 + [H],473
C-H,C#Cc1c[nH]c2cc[c]cc12 + [H],473
C-H,C#Cc1c[nH]c2ccc[c]c12 + [H],477

C=C(C)c1c[nH]c2ccccc12:

bond,radicals formed,enthalpy of homolysis (kJ/mol)
C-C,C=[C]c1c[nH]c2ccccc12 + [CH3],393
C-C,C=[C]C + [c]1c[nH]c2ccccc12,505
C-H,[CH]=C(C)c1c[nH]c2ccccc12 + [H],464
C-H,[CH2]C(=C)c1c[nH]c2ccccc12 + [H],372
C-H,C=C(C)c1[c][nH]c2ccccc12 + [H],497
N-H,C=C(C)C1=C[N]c2ccccc21 + [H],365
C-H,C=C(C)c1c[nH]c2[c]cccc12 + [H],474
C-H,C=C(C)c1c[nH]c2c[c]ccc12 + [H],473
C-H,C=C(C)c1c[nH]c2cc[c]cc12 + [H],472
C-H,C=C(C)c1c[nH]c2ccc[c]c12 + [H],465

C=CCc1c[nH]c2ccccc12:

bond,radicals formed,enthalpy of homolysis (kJ/mol)
C-C,[CH]=C + [CH2]c1c[nH]c2ccccc12,368
C-C,[CH2]C=C + [c]1c[nH]c2ccccc12,400
C-H,[CH]=CCc1c[nH]c2ccccc12 + [H],467
C-H,C=[C]Cc1c[nH]c2ccccc12 + [H],451
C-H,C=C[CH]c1c[nH]c2ccccc12 + [H],326
C-H,C=CCc1[c][nH]c2ccccc12 + [H],498
N-H,C=CCC1=C[N]c2ccccc21 + [H],379
C-H,C=CCc1c[nH]c2[c]cccc12 + [H],474
C-H,C=CCc1c[nH]c2c[c]ccc12 + [H],472
C-H,C=CCc1c[nH]c2cc[c]cc12 + [H],473
C-H,C=CCc1c[nH]c2ccc[c]c12 + [H],474